Computed conformers (gas phase, atoms numbered as in the SMILES, hydrogens last, ±0.4 kJ/mol)

**N#Cc1ccc([C@@H](CO)CCF)cc1**

{"conformer": "1", "shape": "C5-C6-C7-C8 119°; C6-C7-C8-O9 71°; C7-C8-O9-H20 -177°; C6-C7-C10-C11 61°; C7-C10-C11-F12 59°", "delta_e_kj_per_mol": 0.00}
{"conformer": "2", "shape": "C5-C6-C7-C8 -77°; C6-C7-C8-O9 64°; C7-C8-O9-H20 -76°; C6-C7-C10-C11 60°; C7-C10-C11-F12 59°", "delta_e_kj_per_mol": 0.08}
{"conformer": "3", "shape": "C5-C6-C7-C8 118°; C6-C7-C8-O9 -175°; C7-C8-O9-H20 176°; C6-C7-C10-C11 60°; C7-C10-C11-F12 59°", "delta_e_kj_per_mol": 2.13}
{"conformer": "4", "shape": "C5-C6-C7-C8 -82°; C6-C7-C8-O9 69°; C7-C8-O9-H20 -74°; C6-C7-C10-C11 175°; C7-C10-C11-F12 -56°", "delta_e_kj_per_mol": 2.38}
{"conformer": "5", "shape": "C5-C6-C7-C8 116°; C6-C7-C8-O9 -61°; C7-C8-O9-H20 177°; C6-C7-C10-C11 61°; C7-C10-C11-F12 61°", "delta_e_kj_per_mol": 3.35}

**N#Cc1ccc(C[C@@H](CO)[C@@H]2CO2)cc1**

{"conformer": "1", "shape": "C5-C6-C7-C8 104°; C6-C7-C8-C9 179°; C7-C8-C9-O10 -169°; C8-C9-O10-H23 -60°; C7-C8-C11-C12 -79°; hydrogen bond O10-H···O13 2.02 Å", "delta_e_kj_per_mol": 0.00}
{"conformer": "2", "shape": "C5-C6-C7-C8 92°; C6-C7-C8-C9 -62°; C7-C8-C9-O10 -57°; C8-C9-O10-H23 -176°; C7-C8-C11-C12 133°", "delta_e_kj_per_mol": 0.11}
{"conformer": "3", "shape": "C5-C6-C7-C8 87°; C6-C7-C8-C9 -63°; C7-C8-C9-O10 -165°; C8-C9-O10-H23 -57°; C7-C8-C11-C12 -89°; hydrogen bond O10-H···O13 2.01 Å", "delta_e_kj_per_mol": 1.03}
{"conformer": "4", "shape": "C5-C6-C7-C8 71°; C6-C7-C8-C9 66°; C7-C8-C9-O10 -170°; C8-C9-O10-H23 -58°; C7-C8-C11-C12 -83°; hydrogen bond O10-H···O13 2.02 Å", "delta_e_kj_per_mol": 1.07}
{"conformer": "5", "shape": "C5-C6-C7-C8 -53°; C6-C7-C8-C9 161°; C7-C8-C9-O10 53°; C8-C9-O10-H23 50°; C7-C8-C11-C12 7°; hydrogen bond O10-H···O13 2.08 Å", "delta_e_kj_per_mol": 5.22}

**N#Cc1ccc(C[C@@H](CO)[C@H]2CO2)cc1**

{"conformer": "1", "shape": "C5-C6-C7-C8 -93°; C6-C7-C8-C9 59°; C7-C8-C9-O10 53°; C8-C9-O10-H23 58°; C7-C8-C11-C12 -160°; hydrogen bond O10-H···O13 2.03 Å", "delta_e_kj_per_mol": 0.00}
{"conformer": "2", "shape": "C5-C6-C7-C8 102°; C6-C7-C8-C9 178°; C7-C8-C9-O10 -168°; C8-C9-O10-H23 -43°; C7-C8-C11-C12 103°; hydrogen bond O10-H···O13 2.07 Å", "delta_e_kj_per_mol": 3.73}
{"conformer": "3", "shape": "C5-C6-C7-C8 78°; C6-C7-C8-C9 59°; C7-C8-C9-O10 55°; C8-C9-O10-H23 169°; C7-C8-C11-C12 94°", "delta_e_kj_per_mol": 4.59}
{"conformer": "4", "shape": "C5-C6-C7-C8 -74°; C6-C7-C8-C9 173°; C7-C8-C9-O10 59°; C8-C9-O10-H23 171°; C7-C8-C11-C12 94°", "delta_e_kj_per_mol": 5.93}
{"conformer": "5", "shape": "C5-C6-C7-C8 -77°; C6-C7-C8-C9 175°; C7-C8-C9-O10 61°; C8-C9-O10-H23 89°; C7-C8-C11-C12 100°", "delta_e_kj_per_mol": 7.46}

**N#Cc1ccc(C[C@@H](CO)OC(F)(F)F)cc1**

{"conformer": "1", "shape": "C5-C6-C7-C8 87°; C6-C7-C8-C9 62°; C7-C8-C9-O10 53°; C8-C9-O10-H25 66°; C7-C8-O11-C12 123°", "delta_e_kj_per_mol": 0.00}
{"conformer": "2", "shape": "C5-C6-C7-C8 -86°; C6-C7-C8-C9 178°; C7-C8-C9-O10 58°; C8-C9-O10-H25 66°; C7-C8-O11-C12 132°", "delta_e_kj_per_mol": 2.53}
{"conformer": "3", "shape": "C5-C6-C7-C8 -95°; C6-C7-C8-C9 62°; C7-C8-C9-O10 54°; C8-C9-O10-H25 66°; C7-C8-O11-C12 65°", "delta_e_kj_per_mol": 3.70}
{"conformer": "4", "shape": "C5-C6-C7-C8 -84°; C6-C7-C8-C9 -56°; C7-C8-C9-O10 -57°; C8-C9-O10-H25 -173°; C7-C8-O11-C12 107°", "delta_e_kj_per_mol": 4.78}